**Calculated conformers (isolated molecules, atoms numbered as in the SMILES, hydrogens last, ±0.4 kJ/mol)**

CC(C)c1coc(/C=C/c2cccnn2)c1

| conformer | shape | energy above the lowest (kJ/mol) |
| --- | --- | --- |
| 1 | C1-C2-C4-C5 119°; O6-C7-C8-C9 0°; C8-C9-C10-C11 180° | 0.00 |
| 2 | C1-C2-C4-C5 115°; O6-C7-C8-C9 -1°; C8-C9-C10-C11 -1° | 4.10 |
| 3 | C1-C2-C4-C5 62°; O6-C7-C8-C9 0°; C8-C9-C10-C11 -180° | 5.12 |
| 4 | C1-C2-C4-C5 118°; O6-C7-C8-C9 179°; C8-C9-C10-C11 180° | 7.75 |

CC(C)c1coc(/C=N/c2ccccc2)c1

| conformer | shape | energy above the lowest (kJ/mol) |
| --- | --- | --- |
| 1 | C1-C2-C4-C5 3°; O6-C7-C8-N9 179°; C8-N9-C10-C11 141° | 0.00 |
| 2 | C1-C2-C4-C5 -117°; O6-C7-C8-N9 -177°; C8-N9-C10-C11 42° | 0.05 |
| 3 | C1-C2-C4-C5 120°; O6-C7-C8-N9 2°; C8-N9-C10-C11 43° | 3.57 |
| 4 | C1-C2-C4-C5 120°; O6-C7-C8-N9 -177°; C8-N9-C10-C11 86° | 6.66 |

CC(C)c1coc(/C=N\c2ccccc2)c1

| conformer | shape | energy above the lowest (kJ/mol) |
| --- | --- | --- |
| 1 | C1-C2-C4-C5 119°; O6-C7-C8-N9 -178°; C8-N9-C10-C11 89° | 0.00 |
| 2 | C1-C2-C4-C5 -8°; O6-C7-C8-N9 179°; C8-N9-C10-C11 -90° | 0.54 |
| 3 | C1-C2-C4-C5 61°; O6-C7-C8-N9 -180°; C8-N9-C10-C11 91° | 5.61 |
| 4 | C1-C2-C4-C5 -118°; O6-C7-C8-N9 0°; C8-N9-C10-C11 93° | 10.95 |

CC(C)c1cocc1C(F)(F)C(=O)CC(F)(F)F

| conformer | shape | energy above the lowest (kJ/mol) |
| --- | --- | --- |
| 1 | C1-C2-C4-C5 -41°; C7-C8-C9-F10 5°; C8-C9-C12-O13 -98°; C9-C12-C14-C15 -167°; C12-C14-C15-F16 -64° | 0.00 |
| 2 | C1-C2-C4-C5 -30°; C7-C8-C9-F10 107°; C8-C9-C12-O13 81°; C9-C12-C14-C15 169°; C12-C14-C15-F16 -58° | 3.71 |
| 3 | C1-C2-C4-C5 -52°; C7-C8-C9-F10 2°; C8-C9-C12-O13 14°; C9-C12-C14-C15 112°; C12-C14-C15-F16 -57° | 4.31 |
| 4 | C1-C2-C4-C5 -43°; C7-C8-C9-F10 7°; C8-C9-C12-O13 -100°; C9-C12-C14-C15 112°; C12-C14-C15-F16 -178° | 5.88 |
| 5 | C1-C2-C4-C5 -61°; C7-C8-C9-F10 -127°; C8-C9-C12-O13 11°; C9-C12-C14-C15 114°; C12-C14-C15-F16 -174° | 6.21 |

CC(C)c1conc1OC(=O)[C@@H]1CCCC[C@@H]1NN

| conformer | shape | energy above the lowest (kJ/mol) |
| --- | --- | --- |
| 1 | C1-C2-C4-C5 -2°; N7-C8-O9-C10 119°; C8-O9-C10-O11 6°; O9-C10-C12-C13 -131°; C16-C17-N18-N19 168°; C10 on C12 axial; N18 on C17 equatorial | 0.00 |
| 2 | C1-C2-C4-C5 -121°; N7-C8-O9-C10 -115°; C8-O9-C10-O11 0°; O9-C10-C12-C13 -59°; C16-C17-N18-N19 67°; C10 on C12 equatorial; N18 on C17 axial; hydrogen bond N18-H···O11 2.22 Å | 1.97 |
| 3 | C1-C2-C4-C5 122°; N7-C8-O9-C10 91°; C8-O9-C10-O11 3°; O9-C10-C12-C13 -129°; C16-C17-N18-N19 167°; C10 on C12 axial; N18 on C17 equatorial | 6.75 |
| 4 | C1-C2-C4-C5 118°; N7-C8-O9-C10 -84°; C8-O9-C10-O11 -9°; O9-C10-C12-C13 156°; C16-C17-N18-N19 65°; C10 on C12 axial; N18 on C17 equatorial | 16.49 |
| 5 | C1-C2-C4-C5 68°; N7-C8-O9-C10 -118°; C8-O9-C10-O11 -5°; O9-C10-C12-C13 -164°; C16-C17-N18-N19 -76°; C10 on C12 equatorial; N18 on C17 axial | 16.53 |

CC(C)c1conc1OC(=O)[C@@H]1CCCC[C@H]1NN

| conformer | shape | energy above the lowest (kJ/mol) |
| --- | --- | --- |
| 1 | C1-C2-C4-C5 121°; N7-C8-O9-C10 117°; C8-O9-C10-O11 5°; O9-C10-C12-C13 -140°; C16-C17-N18-N19 70°; C10 on C12 equatorial; N18 on C17 equatorial | 0.00 |
| 2 | C1-C2-C4-C5 4°; N7-C8-O9-C10 -120°; C8-O9-C10-O11 -4°; O9-C10-C12-C13 69°; C16-C17-N18-N19 -70°; C10 on C12 equatorial; N18 on C17 equatorial | 8.49 |
| 3 | C1-C2-C4-C5 -101°; N7-C8-O9-C10 94°; C8-O9-C10-O11 6°; O9-C10-C12-C13 43°; C16-C17-N18-N19 73°; C10 on C12 equatorial; N18 on C17 equatorial | 9.33 |
| 4 | C1-C2-C4-C5 -116°; N7-C8-O9-C10 -85°; C8-O9-C10-O11 -6°; O9-C10-C12-C13 -71°; C16-C17-N18-N19 70°; C10 on C12 equatorial; N18 on C17 equatorial | 10.02 |
| 5 | C1-C2-C4-C5 119°; N7-C8-O9-C10 88°; C8-O9-C10-O11 5°; O9-C10-C12-C13 -172°; C16-C17-N18-N19 -66°; C10 on C12 axial; N18 on C17 axial | 21.61 |